**Computed deprotonation enthalpies (gas phase, 298.15 K, machine-learned potential, ±2 kJ/mol)**

Nc1ccc(C(N)C(=O)NCC=O)cc1

| ion formed | atom | deprotonation enthalpy (kJ/mol) |
| --- | --- | --- |
| Nc1ccc(C(N)C(=O)[N-]CC=O)cc1 | N | 1456 |
| Nc1ccc(C(N)C(=O)N[CH-]C=O)cc1 | C | 1462 |
| Nc1ccc([C-](N)C(=O)NCC=O)cc1 | C | 1488 |
| [NH-]c1ccc(C(N)C(=O)NCC=O)cc1 | N | 1494 |
| [NH-]C(C(=O)NCC=O)c1ccc(N)cc1 | N | 1552 |

CC(=O)OCC(=O)C=C(O)C1CC1

| ion formed | atom | deprotonation enthalpy (kJ/mol) |
| --- | --- | --- |
| CC(=O)OCC(=O)C=C([O-])C1CC1 | O | 1397 |
| CC(=O)O[CH-]C(=O)C=C(O)C1CC1 | C | 1473 |
| [CH2-]C(=O)OCC(=O)C=C(O)C1CC1 | C | 1510 |

NCCNCC1CC1

| ion formed | atom | deprotonation enthalpy (kJ/mol) |
| --- | --- | --- |
| NCC[N-]CC1CC1 | N | 1601 |
| [NH-]CCNCC1CC1 | N | 1635 |

CC(=O)Nc1ncc(C(C)(C)C)cn1

| ion formed | atom | deprotonation enthalpy (kJ/mol) |
| --- | --- | --- |
| CC(=O)[N-]c1ncc(C(C)(C)C)cn1 | N | 1472 |
| [CH2-]C(=O)Nc1ncc(C(C)(C)C)cn1 | C | 1540 |

COc1cccc(C=CCC(=O)O)c1

| ion formed | atom | deprotonation enthalpy (kJ/mol) |
| --- | --- | --- |
| COc1cccc(C=CCC(=O)[O-])c1 | O | 1404 |
| COc1cccc(C=C[CH-]C(=O)O)c1 | C | 1436 |

NCc1cnc([N+](=O)[O-])nc1

| ion formed | atom | deprotonation enthalpy (kJ/mol) |
| --- | --- | --- |
| [NH-]Cc1cnc([N+](=O)[O-])nc1 | N | 1547 |